Computed conformers (isolated molecules, atoms numbered as in the SMILES, hydrogens last, from a machine-learned potential, ±0.4 kJ/mol)

**O/N=C/[C@H]1CC[C@]2(O)CC[C@@H]2C1**

{"conformer": "1", "shape": "H13-O1-N2-C3 -180°; N2-C3-C4-C5 -2°; C6-C7-O8-H20 173°", "energy_above_the_lowest_kj_per_mol": 0.0}
{"conformer": "2", "shape": "H13-O1-N2-C3 -179°; N2-C3-C4-C5 -17°; C6-C7-O8-H20 65°; hydrogen bond O8-H···N2 2.01 Å", "energy_above_the_lowest_kj_per_mol": 3.4}
{"conformer": "3", "shape": "H13-O1-N2-C3 179°; N2-C3-C4-C5 -128°; C6-C7-O8-H20 64°", "energy_above_the_lowest_kj_per_mol": 9.2}
{"conformer": "4", "shape": "H13-O1-N2-C3 -179°; N2-C3-C4-C5 113°; C6-C7-O8-H20 -64°", "energy_above_the_lowest_kj_per_mol": 12.8}
{"conformer": "5", "shape": "H13-O1-N2-C3 180°; N2-C3-C4-C5 121°; C6-C7-O8-H20 -177°", "energy_above_the_lowest_kj_per_mol": 13.5}

**O/N=C/[C@H]1CC[C@@]2(O)CC[C@H]2C1**

{"conformer": "1", "shape": "H13-O1-N2-C3 -180°; N2-C3-C4-C5 12°; C6-C7-O8-H20 -175°; C3 on C4 axial; O8 on C7 axial; C9 on C7 axial; C10 on C11 axial", "energy_above_the_lowest_kj_per_mol": 0.0}
{"conformer": "2", "shape": "H13-O1-N2-C3 180°; N2-C3-C4-C5 -137°; C6-C7-O8-H20 -174°", "energy_above_the_lowest_kj_per_mol": 0.6}
{"conformer": "3", "shape": "H13-O1-N2-C3 180°; N2-C3-C4-C5 119°; C6-C7-O8-H20 -61°", "energy_above_the_lowest_kj_per_mol": 4.0}
{"conformer": "4", "shape": "H13-O1-N2-C3 -180°; N2-C3-C4-C5 126°; C6-C7-O8-H20 -175°", "energy_above_the_lowest_kj_per_mol": 4.5}
{"conformer": "5", "shape": "H13-O1-N2-C3 -179°; N2-C3-C4-C5 -2°; C6-C7-O8-H20 -58°", "energy_above_the_lowest_kj_per_mol": 5.1}

**O/N=C\[C@H]1CC[C@]2(O)CC[C@H]2C1**

{"conformer": "1", "shape": "H13-O1-N2-C3 179°; N2-C3-C4-C5 87°; C6-C7-O8-H20 -76°; C3 on C4 equatorial; O8 on C7 axial; C9 on C7 equatorial; C10 on C11 equatorial", "energy_above_the_lowest_kj_per_mol": 0.0}
{"conformer": "2", "shape": "H13-O1-N2-C3 179°; N2-C3-C4-C5 82°; C6-C7-O8-H20 49°; C3 on C4 equatorial; O8 on C7 axial; C9 on C7 equatorial; C10 on C11 equatorial", "energy_above_the_lowest_kj_per_mol": 3.0}
{"conformer": "3", "shape": "H13-O1-N2-C3 -178°; N2-C3-C4-C5 151°; C6-C7-O8-H20 53°; C3 on C4 equatorial; O8 on C7 axial; C9 on C7 equatorial; C10 on C11 equatorial", "energy_above_the_lowest_kj_per_mol": 3.2}
{"conformer": "4", "shape": "H13-O1-N2-C3 178°; N2-C3-C4-C5 99°; C6-C7-O8-H20 -175°; C3 on C4 equatorial; O8 on C7 axial; C9 on C7 equatorial; C10 on C11 equatorial", "energy_above_the_lowest_kj_per_mol": 3.3}
{"conformer": "5", "shape": "H13-O1-N2-C3 -180°; N2-C3-C4-C5 -66°; C6-C7-O8-H20 58°; C3 on C4 equatorial; O8 on C7 axial; C9 on C7 equatorial; C10 on C11 equatorial", "energy_above_the_lowest_kj_per_mol": 4.7}

**C=CO[C@H](/C=C/Cc1ccccc1)[S@](C)=O**

{"conformer": "1", "shape": "C1-C2-O3-C4 -179°; C2-O3-C4-C5 -164°; O3-C4-C5-C6 -8°; C5-C6-C7-C8 113°; C6-C7-C8-C9 106°", "energy_above_the_lowest_kj_per_mol": 0.0}
{"conformer": "2", "shape": "C1-C2-O3-C4 2°; C2-O3-C4-C5 -76°; O3-C4-C5-C6 150°; C5-C6-C7-C8 117°; C6-C7-C8-C9 -60°", "energy_above_the_lowest_kj_per_mol": 1.8}
{"conformer": "3", "shape": "C1-C2-O3-C4 7°; C2-O3-C4-C5 -86°; O3-C4-C5-C6 -6°; C5-C6-C7-C8 115°; C6-C7-C8-C9 -63°", "energy_above_the_lowest_kj_per_mol": 2.7}
{"conformer": "4", "shape": "C1-C2-O3-C4 178°; C2-O3-C4-C5 -161°; O3-C4-C5-C6 -4°; C5-C6-C7-C8 -120°; C6-C7-C8-C9 -121°", "energy_above_the_lowest_kj_per_mol": 2.7}
{"conformer": "5", "shape": "C1-C2-O3-C4 7°; C2-O3-C4-C5 -85°; O3-C4-C5-C6 -4°; C5-C6-C7-C8 -121°; C6-C7-C8-C9 48°", "energy_above_the_lowest_kj_per_mol": 3.1}

**C=CO[C@H](/C=C/Cc1ccccc1)[S@@](C)=O**

{"conformer": "1", "shape": "C1-C2-O3-C4 4°; C2-O3-C4-C5 -79°; O3-C4-C5-C6 163°; C5-C6-C7-C8 -114°; C6-C7-C8-C9 11°", "energy_above_the_lowest_kj_per_mol": 0.0}
{"conformer": "2", "shape": "C1-C2-O3-C4 9°; C2-O3-C4-C5 -87°; O3-C4-C5-C6 -3°; C5-C6-C7-C8 113°; C6-C7-C8-C9 100°", "energy_above_the_lowest_kj_per_mol": 1.1}
{"conformer": "3", "shape": "C1-C2-O3-C4 9°; C2-O3-C4-C5 -86°; O3-C4-C5-C6 -3°; C5-C6-C7-C8 -2°; C6-C7-C8-C9 -91°", "energy_above_the_lowest_kj_per_mol": 3.5}
{"conformer": "4", "shape": "C1-C2-O3-C4 -170°; C2-O3-C4-C5 -162°; O3-C4-C5-C6 -2°; C5-C6-C7-C8 112°; C6-C7-C8-C9 -78°", "energy_above_the_lowest_kj_per_mol": 3.6}
{"conformer": "5", "shape": "C1-C2-O3-C4 -5°; C2-O3-C4-C5 -156°; O3-C4-C5-C6 2°; C5-C6-C7-C8 0°; C6-C7-C8-C9 -90°", "energy_above_the_lowest_kj_per_mol": 4.0}

**C=CO[C@H](/C=C\Cc1ccccc1)[S@](C)=O**

{"conformer": "1", "shape": "C1-C2-O3-C4 2°; C2-O3-C4-C5 -79°; O3-C4-C5-C6 148°; C5-C6-C7-C8 133°; C6-C7-C8-C9 -74°", "energy_above_the_lowest_kj_per_mol": 0.0}
{"conformer": "2", "shape": "C1-C2-O3-C4 0°; C2-O3-C4-C5 -78°; O3-C4-C5-C6 156°; C5-C6-C7-C8 -130°; C6-C7-C8-C9 -142°", "energy_above_the_lowest_kj_per_mol": 2.9}
{"conformer": "3", "shape": "C1-C2-O3-C4 170°; C2-O3-C4-C5 -89°; O3-C4-C5-C6 157°; C5-C6-C7-C8 -39°; C6-C7-C8-C9 -59°", "energy_above_the_lowest_kj_per_mol": 4.8}
{"conformer": "4", "shape": "C1-C2-O3-C4 176°; C2-O3-C4-C5 -69°; O3-C4-C5-C6 143°; C5-C6-C7-C8 130°; C6-C7-C8-C9 -73°", "energy_above_the_lowest_kj_per_mol": 6.4}
{"conformer": "5", "shape": "C1-C2-O3-C4 175°; C2-O3-C4-C5 -161°; O3-C4-C5-C6 -3°; C5-C6-C7-C8 -94°; C6-C7-C8-C9 -66°", "energy_above_the_lowest_kj_per_mol": 8.8}